# Calculated conformers of CC(C)(N)[C@@]1(C#N)C[C@@H](C#N)CC[C@H]1C(F)(F)F (isolated molecules, atoms numbered as in the SMILES, hydrogens last, machine-learned potential, ±0.1 kcal/mol)

conformer	shape	relative energy (kcal/mol)
1	C1-C2-N4-H25 -43°; C1-C2-C5-C6 -165°; C13-C14-C15-F16 -42°; C2 on C5 equatorial; C6 on C5 axial; C10 on C9 equatorial; C15 on C14 axial	0.00
2	C1-C2-N4-H25 31°; C1-C2-C5-C6 66°; C13-C14-C15-F16 75°; C2 on C5 equatorial; C6 on C5 axial; C10 on C9 equatorial; C15 on C14 axial	0.14
3	C1-C2-N4-H25 -175°; C1-C2-C5-C6 66°; C13-C14-C15-F16 78°; C2 on C5 equatorial; C6 on C5 axial; C10 on C9 equatorial; C15 on C14 axial	0.67
4	C1-C2-N4-H25 -176°; C1-C2-C5-C6 -46°; C13-C14-C15-F16 -161°; C2 on C5 equatorial; C6 on C5 axial; C10 on C9 equatorial; C15 on C14 axial	1.19
5	C1-C2-N4-H25 100°; C1-C2-C5-C6 -74°; C13-C14-C15-F16 -65°; C2 on C5 axial; C6 on C5 equatorial; C10 on C9 axial; C15 on C14 equatorial	5.08